# Heats of reaction, computed (isolated molecules, 298.15 K, ±3 kJ/mol)

reaction: type; reaction enthalpy (kJ/mol); Gibbs energy of reaction (kJ/mol)
Cc1cscc1O + nitric acid, O[N+](=O)[O-] ⇌ Cc1csc([N+](=O)[O-])c1O + water, O: nitration of the aromatic ring with nitric acid; -141; -133
Cc1cscc1O + chlorine, ClCl ⇌ Cc1csc(Cl)c1O + hydrogen chloride, Cl: chlorination of the aromatic ring; -113; -111
Cc1cscc1O + nitric acid, O[N+](=O)[O-] ⇌ Cc1c(O)csc1[N+](=O)[O-] + water, O: nitration of the aromatic ring with nitric acid; -111; -105
Cc1cscc1O + chlorine, ClCl ⇌ Oc1cscc1CCl + hydrogen chloride, Cl: chlorination of a saturated carbon; -116; -112
Cc1cscc1[N+](=O)[O-] + 3 hydrogen, [H][H] ⇌ Cc1cscc1N + 2 water, O: reduction of the nitro group with hydrogen; -456; -444
Cc1cscc1[N+](=O)[O-] + nitric acid, O[N+](=O)[O-] ⇌ Cc1csc([N+](=O)[O-])c1[N+](=O)[O-] + water, O: nitration of the aromatic ring with nitric acid; -71; -68
Cc1cscc1[N+](=O)[O-] + chlorine, ClCl ⇌ Cc1csc(Cl)c1[N+](=O)[O-] + hydrogen chloride, Cl: chlorination of the aromatic ring; -87; -86
Cc1cscc1[N+](=O)[O-] + chlorine, ClCl ⇌ O=[N+]([O-])c1cscc1CCl + hydrogen chloride, Cl: chlorination of a saturated carbon; -110; -107
Clc1ccsc1 + nitric acid, O[N+](=O)[O-] ⇌ O=[N+]([O-])c1cscc1Cl + water, O: nitration of the aromatic ring with nitric acid; -98; -92
Clc1ccsc1 + chlorine, ClCl ⇌ Clc1cscc1Cl + hydrogen chloride, Cl: chlorination of the aromatic ring; -110; -107
Clc1ccsc1 + nitric acid, O[N+](=O)[O-] ⇌ O=[N+]([O-])c1sccc1Cl + water, O: nitration of the aromatic ring with nitric acid; -93; -87
Clc1ccsc1 + chlorine, ClCl ⇌ Clc1csc(Cl)c1 + hydrogen chloride, Cl: chlorination of the aromatic ring; -104; -102
FC(F)(F)c1ccsc1 + chlorine, ClCl ⇌ FC(F)(F)c1ccsc1Cl + hydrogen chloride, Cl: chlorination of the aromatic ring; -95; -93
FC(F)(F)c1ccsc1 + methane, C ⇌ Cc1ccsc1 + fluoroform, FC(F)F: exchange of groups with methane; 22; 13
FC(F)(F)c1ccsc1 + nitric acid, O[N+](=O)[O-] ⇌ O=[N+]([O-])c1sccc1C(F)(F)F + water, O: nitration of the aromatic ring with nitric acid; -82; -74
FC(F)(F)c1ccsc1 + nitric acid, O[N+](=O)[O-] ⇌ O=[N+]([O-])c1cc(C(F)(F)F)cs1 + water, O: nitration of the aromatic ring with nitric acid; -101; -95
Fc1ccsc1 + chlorine, ClCl ⇌ Fc1cscc1Cl + hydrogen chloride, Cl: chlorination of the aromatic ring; -108; -106
Fc1ccsc1 + chlorine, ClCl ⇌ Fc1ccsc1Cl + hydrogen chloride, Cl: chlorination of the aromatic ring; -98; -97
Fc1ccsc1 + nitric acid, O[N+](=O)[O-] ⇌ O=[N+]([O-])c1sccc1F + water, O: nitration of the aromatic ring with nitric acid; -93; -88
Fc1ccsc1 + nitric acid, O[N+](=O)[O-] ⇌ O=[N+]([O-])c1cscc1F + water, O: nitration of the aromatic ring with nitric acid; -98; -93
Fc1cscc1Br + chlorine, ClCl ⇌ Fc1csc(Cl)c1Br + hydrogen chloride, Cl: chlorination of the aromatic ring; -102; -100
Fc1cscc1Br + chlorine, ClCl ⇌ Fc1c(Br)csc1Cl + hydrogen chloride, Cl: chlorination of the aromatic ring; -97; -96
Fc1cscc1Br + hydrogen chloride, Cl ⇌ Fc1cscc1Cl + hydrogen bromide, Br: exchange of bromine for chlorine; 7; 7
Fc1cscc1Br + nitric acid, O[N+](=O)[O-] ⇌ O=[N+]([O-])c1scc(F)c1Br + water, O: nitration of the aromatic ring with nitric acid; -91; -85
Fc1cscc1C1CC1 + chlorine, ClCl ⇌ Fc1cscc1C1CC1Cl + hydrogen chloride, Cl: chlorination of a saturated carbon; -115; -113
Fc1cscc1C1CC1 + nitric acid, O[N+](=O)[O-] ⇌ O=[N+]([O-])c1scc(F)c1C1CC1 + water, O: nitration of the aromatic ring with nitric acid; -102; -95
Fc1cscc1C1CC1 + hydrogen, [H][H] ⇌ CC(C)c1cscc1F: opening of the three-membered ring with hydrogen; -156; -122
Fc1cscc1C1CC1 + chlorine, ClCl ⇌ Fc1c(C2CC2)csc1Cl + hydrogen chloride, Cl: chlorination of the aromatic ring; -100; -98
Fc1cscc1Cl + chlorine, ClCl ⇌ Fc1c(Cl)csc1Cl + hydrogen chloride, Cl: chlorination of the aromatic ring; -97; -96
Fc1cscc1Cl + nitric acid, O[N+](=O)[O-] ⇌ O=[N+]([O-])c1scc(F)c1Cl + water, O: nitration of the aromatic ring with nitric acid; -90; -84
Fc1cscc1Cl + nitric acid, O[N+](=O)[O-] ⇌ O=[N+]([O-])c1scc(Cl)c1F + water, O: nitration of the aromatic ring with nitric acid; -89; -83
Fc1cscc1Cl + chlorine, ClCl ⇌ Fc1csc(Cl)c1Cl + hydrogen chloride, Cl: chlorination of the aromatic ring; -101; -100
N#Cc1ccsc1 + chlorine, ClCl ⇌ N#Cc1ccsc1Cl + hydrogen chloride, Cl: chlorination of the aromatic ring; -100; -98
N#Cc1ccsc1 + chlorine, ClCl ⇌ N#Cc1cscc1Cl + hydrogen chloride, Cl: chlorination of the aromatic ring; -108; -106
N#Cc1ccsc1 + nitric acid, O[N+](=O)[O-] ⇌ N#Cc1cscc1[N+](=O)[O-] + water, O: nitration of the aromatic ring with nitric acid; -97; -91
N#Cc1ccsc1 + methane, C ⇌ hydrogen cyanide, C#N + Cc1ccsc1: exchange of groups with methane; 36; 32
N#Cc1cscc1C#N + methane, C ⇌ hydrogen cyanide, C#N + Cc1cscc1C#N: exchange of groups with methane; 15; 10
N#Cc1cscc1C#N + nitric acid, O[N+](=O)[O-] ⇌ N#Cc1csc([N+](=O)[O-])c1C#N + water, O: nitration of the aromatic ring with nitric acid; -78; -74
N#Cc1cscc1C#N + chlorine, ClCl ⇌ N#Cc1csc(Cl)c1C#N + hydrogen chloride, Cl: chlorination of the aromatic ring; -98; -98
N#Cc1cscc1C#N + water, O ⇌ N#Cc1cscc1C(N)=O: addition of water to the C≡N bond; -92; -45
N#Cc1cscc1CN + nitric acid, O[N+](=O)[O-] ⇌ N#Cc1csc([N+](=O)[O-])c1CN + water, O: nitration of the aromatic ring with nitric acid; -98; -91
N#Cc1cscc1CN + nitric acid, O[N+](=O)[O-] ⇌ N#Cc1c(CN)csc1[N+](=O)[O-] + water, O: nitration of the aromatic ring with nitric acid; -89; -83
N#Cc1cscc1CN + water, O ⇌ NCc1cscc1C(N)=O: addition of water to the C≡N bond; -85; -33
N#Cc1cscc1CN + chlorine, ClCl ⇌ N#Cc1cscc1C(N)Cl + hydrogen chloride, Cl: chlorination of a saturated carbon; -136; -133
N#Cc1cscc1F + methane, C ⇌ hydrogen cyanide, C#N + Cc1cscc1F: exchange of groups with methane; 23; 20
N#Cc1cscc1F + chlorine, ClCl ⇌ N#Cc1csc(Cl)c1F + hydrogen chloride, Cl: chlorination of the aromatic ring; -95; -93
N#Cc1cscc1F + nitric acid, O[N+](=O)[O-] ⇌ N#Cc1c(F)csc1[N+](=O)[O-] + water, O: nitration of the aromatic ring with nitric acid; -84; -78
N#Cc1cscc1F + water, O ⇌ NC(=O)c1cscc1F: addition of water to the C≡N bond; -88; -41